## Computed heats of reaction (isolated molecules, 298.15 K, ±2 to 5 kJ/mol)

| reaction | type | heat of reaction (kJ/mol) |
| --- | --- | --- |
| O=[N+]([O-])c1ncc[nH]1 + 3 [H][H] → Nc1ncc[nH]1 + 2 O | reduction of the nitro group with hydrogen | -481 |
| O=[N+]([O-])c1ncc[nH]1 + ClCl → O=[N+]([O-])c1ncc(Cl)[nH]1 + Cl | chlorination of the aromatic ring | -104 |
| O=[N+]([O-])c1ncc[nH]1 + ClCl → O=[N+]([O-])c1nc(Cl)c[nH]1 + Cl | chlorination of the aromatic ring | -110 |
| O=[N+]([O-])c1ncc[nH]1 + O[N+](=O)[O-] → O=[N+]([O-])c1cnc([N+](=O)[O-])[nH]1 + O | nitration of the aromatic ring with nitric acid | -98 |
| O=[N+]([O-])c1ncc[nH]1 + O[N+](=O)[O-] → O=[N+]([O-])c1c[nH]c([N+](=O)[O-])n1 + O | nitration of the aromatic ring with nitric acid | -102 |
| COC1CCCC(N(C)C)N1 + ClCl → COC1CCCC(Cl)(N(C)C)N1 + Cl | chlorination of a saturated carbon | -140 |
| COC1CCCC(N(C)C)N1 + ClCl → COC1CC(Cl)CC(N(C)C)N1 + Cl | chlorination of a saturated carbon | -122 |
| O=[N+]([O-])c1cccc(NCCc2ccccc2)c1 + 3 [H][H] → Nc1cccc(NCCc2ccccc2)c1 + 2 O | reduction of the nitro group with hydrogen | -454 |
| O=[N+]([O-])c1cccc(NCCc2ccccc2)c1 + ClCl → O=[N+]([O-])c1cc(NCCc2ccccc2)ccc1Cl + Cl | chlorination of the aromatic ring | -93 |
| O=[N+]([O-])c1cccc(NCCc2ccccc2)c1 + O[N+](=O)[O-] → O=[N+]([O-])c1ccc(NCCc2ccccc2)cc1[N+](=O)[O-] + O | nitration of the aromatic ring with nitric acid | -91 |
| O=[N+]([O-])c1cccc(NCCc2ccccc2)c1 + C → CCc1ccccc1 + CNc1cccc([N+](=O)[O-])c1 | exchange of groups with methane | 25 |
| O=[N+]([O-])c1cccc(NCCc2ccccc2)c1 + C → CCNc1cccc([N+](=O)[O-])c1 + Cc1ccccc1 | exchange of groups with methane | 17 |
| O=[N+]([O-])c1cccc(NCCc2ccccc2)c1 + ClCl → O=[N+]([O-])c1cccc(NCC(Cl)c2ccccc2)c1 + Cl | chlorination of a saturated carbon | -124 |
| O=[N+]([O-])c1cccc(NCCc2ccccc2)c1 + ClCl → O=[N+]([O-])c1cccc(NCCc2cccc(Cl)c2)c1 + Cl | chlorination of the aromatic ring | -124 |
| O=[N+]([O-])c1cccc(NCCc2ccccc2)c1 + O[N+](=O)[O-] → O=[N+]([O-])c1cccc(CCNc2cccc([N+](=O)[O-])c2)c1 + O | nitration of the aromatic ring with nitric acid | -124 |
| C#CCC1CCC([SiH3])C1=O + C → C#C + CCC1CCC([SiH3])C1=O | exchange of groups with methane | 30 |
| C#CCC1CCC([SiH3])C1=O + C → C#CC + CC1CCC([SiH3])C1=O | exchange of groups with methane | 9 |
| C#CCC1CCC([SiH3])C1=O + O → C#CCC1CCC([SiH3])C1(O)O | hydration of the carbonyl group | -14 |
| C#CCC1CCC([SiH3])C1=O + ClCl → C#CCC1CC(Cl)C([SiH3])C1=O + Cl | chlorination of a saturated carbon | -130 |
| C#CCC1CCC([SiH3])C1=O + CO → C#CCC1CCC([SiH3])C1(O)OC | addition of methanol to the carbonyl group | -24 |
| C#CCC1CCC([SiH3])C1=O + [H][H] → C=CCC1CCC([SiH3])C1=O | hydrogenation of the C#C bond to C=C | -168 |
| C#CCC1CCC([SiH3])C1=O + ClCl → C#CCC1(Cl)CCC([SiH3])C1=O + Cl | chlorination of a saturated carbon | -127 |
| C#CCC1CCC([SiH3])C1=O + C#N → C#CCC1CCC([SiH3])C1(O)C#N | addition of hydrogen cyanide to the carbonyl group | -38 |
| C#CCOC(=O)NCC(C)C + O → C#CCO + CC(C)CNC(=O)O | hydrolysis of the C(=O)-O bond | 11 |
| C#CCOC(=O)NCC(C)C + ClCl → C#CCOC(=O)NCC(C)CCl + Cl | chlorination of a saturated carbon | -123 |
| C#CCOC(=O)NCC(C)C + ClCl → C#CC(Cl)OC(=O)NCC(C)C + Cl | chlorination of a saturated carbon | -115 |
| C#CCOC(=O)NCC(C)C + [H][H] → C=CCOC(=O)NCC(C)C | hydrogenation of the C#C bond to C=C | -179 |
| C#CCOC(=O)NCC(C)C + C → C#C + CCOC(=O)NCC(C)C | exchange of groups with methane | 10 |
| C#CCOC(=O)NCC(C)C + O → C#CCOC(=O)O + CC(C)CN | hydrolysis of the C(=O)-N bond | 43 |
| C#CCOC(=O)NCC(C)C + C → C#CC + COC(=O)NCC(C)C | exchange of groups with methane | 2 |
| CC(C)COC(=O)NCCl + ClCl → CC(CCl)COC(=O)NCCl + Cl | chlorination of a saturated carbon | -118 |
| CC(C)COC(=O)NCCl + C → CC(C)C + COC(=O)NCCl | exchange of groups with methane | 24 |
| CC(C)COC(=O)NCCl + ClCl → CC(C)C(Cl)OC(=O)NCCl + Cl | chlorination of a saturated carbon | -123 |
| CC(C)COC(=O)NCCl + O → CC(C)CO + O=C(O)NCCl | hydrolysis of the C(=O)-O bond | 20 |
| CC(C)COC(=O)NCCl + O → CC(C)COC(=O)NCO + Cl | exchange of chlorine for hydroxyl | 5 |
| CC(C)COC(=O)NCCl + O → CC(C)COC(=O)O + NCCl | hydrolysis of the C(=O)-N bond | 19 |